Calculated weakest bonds of unstable molecules (gas phase, 298.15 K, machine-learned potential, ±0.02 eV)

| molecule | weakest bond | bond dissociation enthalpy (eV) |
| --- | --- | --- |
| O=[N+]([O-])N1CCC(C(F)(F)F)CC1 | N-N | 2.078 |
| O=C(Cc1ccc(C(F)(F)F)cc1)OO | O-O | 1.996 |
| CC(=O)OOCOc1ccccc1 | O-O | 1.537 |
| O=C(COC(F)(F)F)OO[N+](=O)[O-] | N-O | 1.210 |
| CCC1CCN([N+](=O)[O-])CC1 | N-N | 2.126 |
| CC(=O)OCC(C)C(=O)OO | O-O | 2.006 |
| CC(=O)OOCS | O-O | 1.540 |